Calculated conformers (isolated molecules, atoms numbered as in the SMILES, hydrogens last, ±0.1 kcal/mol)

**CCC(=O)c1cc(N(CC(C)(C)C)CS(N)(=O)=O)ccc1[N+](=O)[O-]**

conformer: shape | energy above the lowest (kcal/mol)
- 1: C1-C2-C3-O4 -32°; C2-C3-C5-C6 113°; C6-C7-N8-C9 3°; C7-N8-C9-C10 91°; N8-C9-C10-C11 -62° | 0.00
- 2: C1-C2-C3-O4 -34°; C2-C3-C5-C6 115°; C6-C7-N8-C9 1°; C7-N8-C9-C10 92°; N8-C9-C10-C11 179° | 0.34
- 3: C1-C2-C3-O4 -166°; C2-C3-C5-C6 -106°; C6-C7-N8-C9 174°; C7-N8-C9-C10 98°; N8-C9-C10-C11 -62° | 1.34
- 4: C1-C2-C3-O4 164°; C2-C3-C5-C6 115°; C6-C7-N8-C9 4°; C7-N8-C9-C10 91°; N8-C9-C10-C11 -63° | 1.52

**CCC(=O)c1ccc(C(C)(C)C)c2c(/C=N\O)nccc12**

- 1: C1-C2-C3-O4 10°; C2-C3-C5-C6 -26°; C7-C8-C9-C10 76°; C13-C14-C15-N16 179°; C15-N16-O17-H39 -7°; hydrogen bond O17-H···N18 1.72 Å | 0.00
- 2: C1-C2-C3-O4 74°; C2-C3-C5-C6 28°; C7-C8-C9-C10 158°; C13-C14-C15-N16 -179°; C15-N16-O17-H39 7°; hydrogen bond O17-H···N18 1.72 Å | 0.94
- 3: C1-C2-C3-O4 8°; C2-C3-C5-C6 -27°; C7-C8-C9-C10 80°; C13-C14-C15-N16 49°; C15-N16-O17-H39 176° | 2.07
- 4: C1-C2-C3-O4 36°; C2-C3-C5-C6 141°; C7-C8-C9-C10 154°; C13-C14-C15-N16 -179°; C15-N16-O17-H39 7°; hydrogen bond O17-H···N18 1.72 Å | 2.95

**CCC(=O)c1cccc([C@@](CCl)(CS(C)(=O)=O)[C@@H](C)NC)c1**

- 1: C1-C2-C3-O4 95°; C2-C3-C5-C6 -175°; C8-C9-C10-C11 42°; C9-C10-C11-Cl12 175°; C9-C10-C13-S14 -60° | 0.00
- 2: C1-C2-C3-O4 97°; C2-C3-C5-C6 -177°; C8-C9-C10-C11 -13°; C9-C10-C11-Cl12 78°; C9-C10-C13-S14 77°; hydrogen bond N20-H···O17 2.07 Å | 2.29
- 3: C1-C2-C3-O4 3°; C2-C3-C5-C6 -12°; C8-C9-C10-C11 50°; C9-C10-C11-Cl12 -178°; C9-C10-C13-S14 -63° | 2.58
- 4: C1-C2-C3-O4 -3°; C2-C3-C5-C6 5°; C8-C9-C10-C11 -49°; C9-C10-C11-Cl12 -41°; C9-C10-C13-S14 71°; hydrogen bond N20-H···O16 2.17 Å | 2.78
- 5: C1-C2-C3-O4 95°; C2-C3-C5-C6 2°; C8-C9-C10-C11 9°; C9-C10-C11-Cl12 64°; C9-C10-C13-S14 -177°; hydrogen bond N20-H···O16 2.04 Å | 4.22

**CCC(=O)c1cccc([C@@](CCl)(CS(C)(=O)=O)[C@H](C)NC)c1**

- 1: C1-C2-C3-O4 0°; C2-C3-C5-C6 179°; C8-C9-C10-C11 6°; C9-C10-C11-Cl12 68°; C9-C10-C13-S14 174°; hydrogen bond N20-H···O17 2.04 Å | 0.00
- 2: C1-C2-C3-O4 -2°; C2-C3-C5-C6 4°; C8-C9-C10-C11 -174°; C9-C10-C11-Cl12 67°; C9-C10-C13-S14 174°; hydrogen bond N20-H···O17 2.05 Å | 0.45
- 3: C1-C2-C3-O4 -103°; C2-C3-C5-C6 10°; C8-C9-C10-C11 177°; C9-C10-C11-Cl12 176°; C9-C10-C13-S14 -60° | 3.19
- 4: C1-C2-C3-O4 99°; C2-C3-C5-C6 -5°; C8-C9-C10-C11 109°; C9-C10-C11-Cl12 -60°; C9-C10-C13-S14 173°; hydrogen bond N20-H···O16 2.11 Å | 4.07
- 5: C1-C2-C3-O4 2°; C2-C3-C5-C6 -7°; C8-C9-C10-C11 -51°; C9-C10-C11-Cl12 88°; C9-C10-C13-S14 62° | 4.20